**Calculated conformers (gas phase, atoms numbered as in the SMILES, hydrogens last, ±0.1 kcal/mol)**

O=[N+]([O-])[C@H](Br)C[C@H]1CO1

{"conformer": "1", "shape": "O1-N2-C4-Br5 -97°; N2-C4-C6-C7 -62°; C4-C6-C7-C8 -137°", "energy_above_the_lowest_kcal_per_mol": 0.00}
{"conformer": "2", "shape": "O1-N2-C4-Br5 -113°; N2-C4-C6-C7 -61°; C4-C6-C7-C8 95°", "energy_above_the_lowest_kcal_per_mol": 0.55}
{"conformer": "3", "shape": "O1-N2-C4-Br5 -110°; N2-C4-C6-C7 -174°; C4-C6-C7-C8 88°", "energy_above_the_lowest_kcal_per_mol": 1.58}
{"conformer": "4", "shape": "O1-N2-C4-Br5 -150°; N2-C4-C6-C7 63°; C4-C6-C7-C8 98°", "energy_above_the_lowest_kcal_per_mol": 1.79}
{"conformer": "5", "shape": "O1-N2-C4-Br5 26°; N2-C4-C6-C7 59°; C4-C6-C7-C8 -148°", "energy_above_the_lowest_kcal_per_mol": 2.05}

NCC[C@H](Cl)B(O)O

{"conformer": "1", "shape": "H9-N1-C2-C3 76°; N1-C2-C3-C4 50°; C2-C3-C4-Cl5 64°; C3-C4-B6-O7 -58°; C4-B6-O7-H16 -172°", "energy_above_the_lowest_kcal_per_mol": 0.00}
{"conformer": "2", "shape": "H9-N1-C2-C3 -72°; N1-C2-C3-C4 -73°; C2-C3-C4-Cl5 -154°; C3-C4-B6-O7 136°; C4-B6-O7-H16 -4°; hydrogen bond O8-H···N1 1.78 Å", "energy_above_the_lowest_kcal_per_mol": 0.97}
{"conformer": "3", "shape": "H9-N1-C2-C3 174°; N1-C2-C3-C4 180°; C2-C3-C4-Cl5 -66°; C3-C4-B6-O7 -57°; C4-B6-O7-H16 -180°", "energy_above_the_lowest_kcal_per_mol": 3.46}
{"conformer": "4", "shape": "H9-N1-C2-C3 168°; N1-C2-C3-C4 -63°; C2-C3-C4-Cl5 -67°; C3-C4-B6-O7 28°; C4-B6-O7-H16 177°", "energy_above_the_lowest_kcal_per_mol": 8.17}

C#Cc1ccc(Br)c(C(=O)O)c1

{"conformer": "1", "shape": "C6-C8-C9-O10 26°; C8-C9-O11-H16 -178°", "energy_above_the_lowest_kcal_per_mol": 0.00}
{"conformer": "2", "shape": "C6-C8-C9-O10 -156°; C8-C9-O11-H16 -7°", "energy_above_the_lowest_kcal_per_mol": 2.79}

CC(=O)OCC(=O)NCB(O)O

{"conformer": "1", "shape": "C1-C2-O4-C5 -175°; C2-O4-C5-C6 -87°; O4-C5-C6-O7 -111°; C5-C6-N8-C9 176°; C6-N8-C9-B10 64°; hydrogen bond N8-H···O3 2.03 Å; hydrogen bond O11-H···O7 1.81 Å", "energy_above_the_lowest_kcal_per_mol": 0.00}
{"conformer": "2", "shape": "C1-C2-O4-C5 174°; C2-O4-C5-C6 -59°; O4-C5-C6-O7 -38°; C5-C6-N8-C9 -173°; C6-N8-C9-B10 78°; hydrogen bond O12-H···O3 1.97 Å", "energy_above_the_lowest_kcal_per_mol": 0.87}
{"conformer": "3", "shape": "C1-C2-O4-C5 -174°; C2-O4-C5-C6 -87°; O4-C5-C6-O7 -112°; C5-C6-N8-C9 176°; C6-N8-C9-B10 67°; hydrogen bond N8-H···O3 2.01 Å; hydrogen bond O11-H···O7 1.84 Å", "energy_above_the_lowest_kcal_per_mol": 3.52}

C[S@](=O)COCC(N)=O

{"conformer": "1", "shape": "C1-S2-C4-O5 55°; S2-C4-O5-C6 142°; C4-O5-C6-C7 -78°; O5-C6-C7-N8 -8°; C6-C7-N8-H17 4°; hydrogen bond N8-H···O3 1.94 Å", "energy_above_the_lowest_kcal_per_mol": 0.00}
{"conformer": "2", "shape": "C1-S2-C4-O5 58°; S2-C4-O5-C6 98°; C4-O5-C6-C7 -136°; O5-C6-C7-N8 53°; C6-C7-N8-H17 13°; hydrogen bond N8-H···O3 1.90 Å", "energy_above_the_lowest_kcal_per_mol": 1.28}
{"conformer": "3", "shape": "C1-S2-C4-O5 176°; S2-C4-O5-C6 -147°; C4-O5-C6-C7 77°; O5-C6-C7-N8 9°; C6-C7-N8-H17 -179°; hydrogen bond N8-H···O3 2.01 Å", "energy_above_the_lowest_kcal_per_mol": 1.39}
{"conformer": "4", "shape": "C1-S2-C4-O5 171°; S2-C4-O5-C6 76°; C4-O5-C6-C7 -102°; O5-C6-C7-N8 -5°; C6-C7-N8-H17 175°; hydrogen bond N8-H···O3 2.23 Å", "energy_above_the_lowest_kcal_per_mol": 2.62}
{"conformer": "5", "shape": "C1-S2-C4-O5 47°; S2-C4-O5-C6 70°; C4-O5-C6-C7 50°; O5-C6-C7-N8 -109°; C6-C7-N8-H17 19°; hydrogen bond N8-H···O3 2.01 Å", "energy_above_the_lowest_kcal_per_mol": 2.62}

Cc1nnc(CS[C@H]2CN[C@H](O)N2)c(NN)c1C

{"conformer": "1", "shape": "N4-C5-C6-S7 118°; C5-C6-S7-C8 -57°; C6-S7-C8-C9 85°; N10-C11-O12-H29 -87°; C5-C14-N15-N16 121°", "energy_above_the_lowest_kcal_per_mol": 0.00}
{"conformer": "2", "shape": "N4-C5-C6-S7 110°; C5-C6-S7-C8 -59°; C6-S7-C8-C9 88°; N10-C11-O12-H29 -56°; C5-C14-N15-N16 -126°", "energy_above_the_lowest_kcal_per_mol": 2.89}
{"conformer": "3", "shape": "N4-C5-C6-S7 -102°; C5-C6-S7-C8 51°; C6-S7-C8-C9 156°; N10-C11-O12-H29 -152°; C5-C14-N15-N16 -125°", "energy_above_the_lowest_kcal_per_mol": 2.93}
{"conformer": "4", "shape": "N4-C5-C6-S7 124°; C5-C6-S7-C8 -52°; C6-S7-C8-C9 -49°; N10-C11-O12-H29 -178°; C5-C14-N15-N16 127°", "energy_above_the_lowest_kcal_per_mol": 3.73}
{"conformer": "5", "shape": "N4-C5-C6-S7 -114°; C5-C6-S7-C8 51°; C6-S7-C8-C9 65°; N10-C11-O12-H29 -58°; C5-C14-N15-N16 -126°", "energy_above_the_lowest_kcal_per_mol": 4.22}